Deprotonation enthalpies of C#CC=C=O (computed, gas phase, 298.15 K, machine-learned potential, ±0.4 kcal/mol):

ion formed: atom, deprotonation enthalpy (kcal/mol)
[C-]#CC=C=O: C, 373.2